# Computed conformers of C=C[C@@H](c1ccccc1)[C@@]1(OC)C[C@@](SC)(C(C)C)OCN1 (isolated molecules, atoms numbered as in the SMILES, hydrogens last, ±0.004 eV)

conformer: shape | relative energy (eV)
1: C1-C2-C3-C4 126°; C2-C3-C4-C5 -139°; C2-C3-C10-O11 176°; C3-C10-O11-C12 -75°; C13-C14-S15-C16 174°; C3 on C10 equatorial; O11 on C10 axial; S15 on C14 axial; C17 on C14 equatorial | 0.000
2: C1-C2-C3-C4 119°; C2-C3-C4-C5 -151°; C2-C3-C10-O11 172°; C3-C10-O11-C12 -75°; C13-C14-S15-C16 27°; C3 on C10 equatorial; O11 on C10 axial; S15 on C14 axial; C17 on C14 equatorial | 0.078
3: C1-C2-C3-C4 121°; C2-C3-C4-C5 33°; C2-C3-C10-O11 173°; C3-C10-O11-C12 -75°; C13-C14-S15-C16 -160°; C3 on C10 equatorial; O11 on C10 axial; S15 on C14 axial; C17 on C14 equatorial | 0.082
4: C1-C2-C3-C4 110°; C2-C3-C4-C5 -145°; C2-C3-C10-O11 -60°; C3-C10-O11-C12 -101°; C13-C14-S15-C16 176°; C3 on C10 equatorial; O11 on C10 axial; S15 on C14 axial; C17 on C14 equatorial | 0.112
5: C1-C2-C3-C4 112°; C2-C3-C4-C5 66°; C2-C3-C10-O11 -50°; C3-C10-O11-C12 -163°; C13-C14-S15-C16 -175° | 0.182